Relaxed molecules: calculated positions (Å); atoms in no particular order

34
C11H20O2Si
C 1.983 0.708 3.320
H 4.077 -1.508 2.153
C 0.825 0.167 0.562
H -0.525 0.987 -1.568
H -1.527 -1.980 -3.280
C 0.358 -1.112 -2.880
C 3.473 -1.081 1.351
H -3.360 2.854 -3.256
H -2.120 1.580 -3.269
H 1.014 1.013 3.716
H -2.937 0.505 0.258
H 2.580 0.321 4.148
O -1.759 -0.651 -1.802
H -1.832 3.057 -2.357
H 0.741 -2.822 1.861
C -1.167 0.339 -0.962
H 1.423 -2.513 3.454
O -4.451 1.689 -1.320
C -2.603 2.349 -2.665
C -2.335 1.131 -0.397
H -0.834 -1.143 0.609
C -3.250 1.713 -1.461
H -0.118 -1.791 3.008
H 0.836 -1.690 -3.655
Si 1.787 -0.576 1.977
H 4.015 -0.224 0.948
H 1.242 1.025 0.032
C -0.951 -1.281 -2.691
C -0.359 -0.287 0.137
H -1.935 1.958 0.196
H 0.967 -0.447 -2.290
H 3.391 -1.827 0.559
H 2.483 1.600 2.940
C 0.868 -2.061 2.631

Bonds of each atom but hydrogen, with their lengths:
C1: H10 1.090, H12 1.092, Si25 1.868, H33 1.091
C3: Si25 1.865, H27 1.091, C29 1.337
C6: H24 1.079, C28 1.333, H31 1.078
C7: H2 1.091, Si25 1.868, H26 1.091, H32 1.091
O13: C16 1.427, C28 1.356
C16: H4 1.095, O13 1.427, C20 1.520, C29 1.501
O18: C22 1.209
C19: H8 1.085, H9 1.091, H14 1.091, C22 1.508
C20: H11 1.088, C16 1.520, C22 1.519, H30 1.093
C22: O18 1.209, C19 1.508, C20 1.519
Si25: C1 1.868, C3 1.865, C7 1.868, C34 1.865
C28: H5 1.080, C6 1.333, O13 1.356
C29: C3 1.337, C16 1.501, H21 1.087
C34: H15 1.090, H17 1.091, H23 1.090, Si25 1.865

Double bonds: C3=C29, C6=C28, O18=C22

C16 [C@H]: H4, C29, C20 anticlockwise seen from O13
C29=C3 E: C16 and Si25 on opposite sides

SMILES: C=CO[C@H](/C=C/[Si](C)(C)C)CC(C)=O

Atoms in the order of the SMILES: C6, C28, O13, C16, C29, C3, Si25, C1, C34, C7, C20, C22, C19, O18

---

25
C11H10ClFO2
C -0.115 -2.704 3.275
H 1.855 -0.890 1.250
H 1.973 -2.259 3.318
H -0.649 2.361 -1.039
C 0.961 -1.363 1.629
H -2.350 -1.638 0.992
C -0.194 2.097 -1.998
F -0.045 -3.442 4.389
C 1.041 -2.120 2.792
O -1.166 1.578 -2.883
H -2.218 -3.030 3.074
C 0.316 3.357 -2.663
O -1.505 -0.030 -0.646
C -1.411 -1.787 1.503
H 1.691 -0.635 -0.896
C 0.831 0.013 -0.989
Cl 1.524 4.161 -1.628
C -0.261 -1.192 0.977
C 0.917 1.103 -1.765
H 0.792 3.128 -3.612
H -1.601 0.874 -2.383
H 1.853 1.288 -2.279
C -0.394 -0.367 -0.253
C -1.345 -2.554 2.655
H -0.501 4.052 -2.822

Bonds of each atom but hydrogen, with their lengths:
C1: F8 1.338, C9 1.382, C24 1.386
C5: H2 1.080, C9 1.390, C18 1.396
C7: H4 1.094, O10 1.413, C12 1.513, C19 1.509
F8: C1 1.338
C9: C1 1.382, H3 1.079, C5 1.390
O10: C7 1.413, H21 0.967
C12: C7 1.513, Cl17 1.782, H20 1.086, H25 1.084
O13: C23 1.226
C14: H6 1.079, C18 1.398, C24 1.386
C16: H15 1.081, C19 1.341, C23 1.479
Cl17: C12 1.782
C18: C5 1.396, C14 1.398, C23 1.487
C19: C7 1.509, C16 1.341, H22 1.084
C23: O13 1.226, C16 1.479, C18 1.487
C24: C1 1.386, H11 1.079, C14 1.386

Double bonds: O13=C23, C16=C19
Aromatic bonds: C1:C9, C1:C24, C5:C9, C5:C18, C14:C18, C14:C24

C7 [C@H]: H4, O10, C12 anticlockwise seen from C19
C16=C19 Z: C23 and C7 on the same side

SMILES: O=C(/C=C\[C@H](O)CCl)c1ccc(F)cc1

Atoms in the order of the SMILES: O13, C23, C16, C19, C7, O10, C12, Cl17, C18, C5, C9, C1, F8, C24, C14